# Calculated proton affinities (gas phase, 298.15 K, machine-learned potential, ±0.02 eV)

## NC(=O)c1cccc(C(=O)CC(=O)O)c1

ion formed: atom; proton affinity (eV)
NC(=[OH+])c1cccc(C(=O)CC(=O)O)c1: O; 9.273
NC(=O)c1cccc(C(=[OH+])CC(=O)O)c1: O; 9.122

## CC(=O)OCOC(=O)c1cccc(F)c1

CC(=O)OCOC(=[OH+])c1cccc(F)c1: O; 8.999
CC(=[OH+])OCOC(=O)c1cccc(F)c1: O; 8.958

## CC(=O)SCc1ccncc1

CC(=O)SCc1cc[nH+]cc1: N; 9.879
CC(=[OH+])SCc1ccncc1: O; 8.633
CC(=O)[SH+]Cc1ccncc1: S; 8.090

## FC(F)(F)c1cnc(S)nc1

FC(F)(F)c1cnc(S)[nH+]c1: N; 8.890
FC(F)(F)c1cnc([SH2+])nc1: S; 7.640

## C=CC1CCCC(OC(C)=O)O1

C=CC1CCCC(OC(C)=[OH+])O1: O; 9.070
C=CC1CCCC(OC(C)=O)[OH+]1: O; 8.931

## NC=Cc1ccc(F)cc1

[NH3+]C=Cc1ccc(F)cc1: N; 9.067

## CC(=O)Nc1cccc2ccc3c(c12)NC(CN)CC3

CC(=O)Nc1cccc2ccc3c(c12)NC(C[NH3+])CC3: N; 10.272
CC(=O)Nc1cccc2ccc3c(c12)[NH2+]C(CN)CC3: N; 10.262

## COCC(=O)CC(=O)OC

COCC(=O)CC(=[OH+])OC: O; 9.106